Relaxed molecules: computed positions (Å); atoms in the order of the SMILES, hydrogens last

| atom | x (Å) | y (Å) | z (Å) |
| --- | --- | --- | --- |
| C1 | 0.08 | -1.63 | 0.67 |
| C2 | -0.02 | -0.34 | 0.35 |
| C3 | -0.24 | 0.18 | -1.03 |
| C4 | 0.95 | 0.54 | -1.88 |
| C5 | 0.09 | -0.64 | -2.24 |
| C6 | 0.10 | 0.72 | 1.38 |
| C7 | -0.95 | 0.94 | 2.38 |
| O8 | 0.28 | 0.31 | 2.73 |
| H9 | 0.28 | -1.92 | 1.69 |
| H10 | -0.04 | -2.40 | -0.08 |
| H11 | -1.09 | 0.85 | -1.12 |
| H12 | 1.92 | 0.33 | -1.46 |
| H13 | 0.90 | 1.42 | -2.49 |
| H14 | 0.50 | -1.62 | -2.08 |
| H15 | -0.56 | -0.55 | -3.09 |
| H16 | 0.71 | 1.58 | 1.10 |
| H17 | -1.81 | 0.29 | 2.37 |
| H18 | -1.09 | 1.93 | 2.80 |

Bonds of each atom but hydrogen, with their lengths:
C1: C2 1.33, H9 1.08, H10 1.08
C2: C1 1.33, C3 1.49, C6 1.48
C3: C2 1.49, C4 1.51, C5 1.50, H11 1.09
C4: C3 1.51, C5 1.50, H12 1.08, H13 1.07
C5: C3 1.50, C4 1.50, H14 1.07, H15 1.07
C6: C2 1.48, C7 1.47, O8 1.42, H16 1.09
C7: C6 1.47, O8 1.43, H17 1.08, H18 1.08
O8: C6 1.42, C7 1.43

Double bond: C1=C2

SMILES: C=C(C1CC1)[C@H]1CO1


| atom | x (Å) | y (Å) | z (Å) |
| --- | --- | --- | --- |
| C1 | 3.30 | 1.10 | 4.22 |
| S2 | 2.23 | 1.82 | 2.96 |
| C3 | 2.15 | 0.49 | 1.85 |
| C4 | 1.11 | 0.29 | 1.01 |
| C5 | 1.12 | -0.76 | 0.01 |
| C6 | 0.13 | -1.02 | -0.87 |
| C7 | -1.10 | -0.28 | -1.02 |
| C8 | -2.05 | -0.62 | -1.91 |
| S9 | -3.59 | 0.17 | -2.02 |
| C10 | -3.98 | -0.16 | -3.75 |
| H11 | 3.48 | 1.88 | 4.96 |
| H12 | 4.25 | 0.80 | 3.78 |
| H13 | 2.82 | 0.25 | 4.70 |
| H14 | 3.02 | -0.15 | 1.81 |
| H15 | 0.25 | 0.95 | 1.08 |
| H16 | 1.99 | -1.39 | 0.00 |
| H17 | 0.27 | -1.85 | -1.55 |
| H18 | -1.28 | 0.58 | -0.38 |
| H19 | -1.90 | -1.47 | -2.57 |
| H20 | -4.99 | 0.20 | -3.93 |
| H21 | -3.94 | -1.22 | -3.96 |
| H22 | -3.29 | 0.37 | -4.41 |

Bonds of each atom but hydrogen, with their lengths:
C1: S2 1.80, H11 1.09, H12 1.09, H13 1.09
S2: C1 1.80, C3 1.73
C3: S2 1.73, C4 1.35, H14 1.08
C4: C3 1.35, C5 1.45, H15 1.09
C5: C4 1.45, C6 1.35, H16 1.07
C6: C5 1.35, C7 1.44, H17 1.08
C7: C6 1.44, C8 1.35, H18 1.09
C8: C7 1.35, S9 1.73, H19 1.09
S9: C8 1.73, C10 1.80
C10: S9 1.80, H20 1.09, H21 1.08, H22 1.09

Double bonds: C3=C4, C5=C6, C7=C8

SMILES: CS/C=C/C=C\C=C\SC


| atom | x (Å) | y (Å) | z (Å) |
| --- | --- | --- | --- |
| F1 | 0.97 | 0.00 | -3.69 |
| C2 | 0.36 | 0.28 | -2.48 |
| C3 | 0.97 | -0.57 | -1.38 |
| C4 | 0.31 | -0.28 | -0.06 |
| C5 | 0.80 | 0.73 | 0.77 |
| C6 | 0.18 | 1.03 | 1.97 |
| C7 | -0.95 | 0.32 | 2.35 |
| Cl8 | -1.73 | 0.69 | 3.85 |
| C9 | -1.46 | -0.69 | 1.54 |
| C10 | -0.82 | -0.98 | 0.34 |
| H11 | 0.49 | 1.34 | -2.27 |
| H12 | -0.71 | 0.06 | -2.59 |
| H13 | 2.04 | -0.36 | -1.33 |
| H14 | 0.85 | -1.63 | -1.65 |
| H15 | 1.68 | 1.28 | 0.47 |
| H16 | 0.56 | 1.81 | 2.61 |
| H17 | -2.34 | -1.24 | 1.85 |
| H18 | -1.21 | -1.77 | -0.29 |

Bonds of each atom but hydrogen, with their lengths:
F1: C2 1.38
C2: F1 1.38, C3 1.52, H11 1.09, H12 1.10
C3: C2 1.52, C4 1.50, H13 1.09, H14 1.10
C4: C3 1.50, C5 1.40, C10 1.39
C5: C4 1.40, C6 1.38, H15 1.08
C6: C5 1.38, C7 1.39, H16 1.08
C7: C6 1.39, Cl8 1.73, C9 1.39
Cl8: C7 1.73
C9: C7 1.39, C10 1.39, H17 1.08
C10: C4 1.39, C9 1.39, H18 1.08

Aromatic bonds: C4:C5, C4:C10, C5:C6, C6:C7, C7:C9, C9:C10

SMILES: FCCc1ccc(Cl)cc1